Electron affinities of radicals, calculated (gas phase, 298.15 K, from a machine-learned potential, ±0.5 kcal/mol)

| radical | anion | electron affinity (kcal/mol) |
| --- | --- | --- |
| CS(=O)[C](F)CC#N | CS(=O)[C-](F)CC#N | 53.1 |
| [CH2]S(=O)C(F)CC#N | [CH2-]S(=O)C(F)CC#N | 56.6 |
| CS(=O)C(F)[CH]C#N | CS(=O)C(F)[CH-]C#N | 63.2 |